# Heats of reaction, calculated (isolated molecules, 298.15 K, ±0.019 to 0.04 eV)

reaction	type	heat of reaction (eV)	Gibbs energy of reaction (eV)
CP(C)C=CN=[N+]=[N-] + water (O) -> CP(C)CC(O)N=[N+]=[N-]	addition of water to the C=C bond	-0.530	-0.020
CP(C)C=CN=[N+]=[N-] + hydrogen chloride (Cl) -> CP(C)CC(Cl)N=[N+]=[N-]	addition of hydrogen chloride to the C=C bond	-0.507	-0.022
CP(C)C=CN=[N+]=[N-] + hydrogen ([H][H]) -> CP(C)CCN=[N+]=[N-]	hydrogenation of the C=C bond	-1.076	-0.682
CP(C)C=CN=[N+]=[N-] + hydrogen chloride (Cl) -> CP(C)C(Cl)CN=[N+]=[N-]	addition of hydrogen chloride to the C=C bond	-0.440	0.040
CP(C)C=CN=[N+]=[N-] + water (O) -> CP(C)C(O)CN=[N+]=[N-]	addition of water to the C=C bond	-0.210	0.285
CP(C)C=CN=[N+]=[N-] + hydrogen ([H][H]) -> CP(C)C=CN + nitrogen (N#N)	reduction of the azide with hydrogen	-3.469	-3.543
CP(C)C=CN=[N+]=[N-] + bromine (BrBr) -> CP(C)C(Br)C(Br)N=[N+]=[N-]	addition of bromine to the C=C bond	-0.974	-0.453
CP(C)C=CN=[N+]=[N-] + acetylene (C#C) -> CP(C)C=Cn1ccnn1	addition of acetylene to the azide	-2.762	-2.215
CS(=O)(=O)C=CN=[N+]=[N-] + water (O) -> CS(=O)(=O)C(O)CN=[N+]=[N-]	addition of water to the C=C bond	-0.370	0.119
CS(=O)(=O)C=CN=[N+]=[N-] + hydrogen ([H][H]) -> CS(=O)(=O)CCN=[N+]=[N-]	hydrogenation of the C=C bond	-1.215	-0.840
CS(=O)(=O)C=CN=[N+]=[N-] + hydrogen chloride (Cl) -> CS(=O)(=O)C(Cl)CN=[N+]=[N-]	addition of hydrogen chloride to the C=C bond	-0.348	0.121
CS(=O)(=O)C=CN=[N+]=[N-] + water (O) -> CS(=O)(=O)CC(O)N=[N+]=[N-]	addition of water to the C=C bond	-0.681	-0.159
CS(=O)(=O)C=CN=[N+]=[N-] + 1,3-butadiene (C=CC=C) -> CS(=O)(=O)C1CC=CCC1N=[N+]=[N-]	Diels-Alder reaction with 1,3-butadiene	-1.756	-1.097
CS(=O)(=O)C=CN=[N+]=[N-] + chlorine (ClCl) -> [N-]=[N+]=NC=CS(=O)(=O)CCl + hydrogen chloride (Cl)	chlorination of a saturated carbon	-1.004	-0.976
CS(=O)(=O)C=CN=[N+]=[N-] + bromine (BrBr) -> CS(=O)(=O)C(Br)C(Br)N=[N+]=[N-]	addition of bromine to the C=C bond	-0.891	-0.385
CS(=O)(=O)C=CN=[N+]=[N-] + hydrogen ([H][H]) -> CS(=O)(=O)C=CN + nitrogen (N#N)	reduction of the azide with hydrogen	-3.693	-3.761
CS(=O)C=CN=[N+]=[N-] + water (O) -> CS(=O)CC(O)N=[N+]=[N-]	addition of water to the C=C bond	-0.663	-0.143
CS(=O)C=CN=[N+]=[N-] + 1,3-butadiene (C=CC=C) -> CS(=O)C1CC=CCC1N=[N+]=[N-]	Diels-Alder reaction with 1,3-butadiene	-1.707	-1.060
CS(=O)C=CN=[N+]=[N-] + hydrogen bromide (Br) -> CS(=O)CC(Br)N=[N+]=[N-]	addition of hydrogen bromide to the C=C bond	-0.613	-0.140
CS(=O)C=CN=[N+]=[N-] + hydrogen ([H][H]) -> CS(=O)C=CN + nitrogen (N#N)	reduction of the azide with hydrogen	-3.615	-3.674
CS(=O)C=CN=[N+]=[N-] + bromine (BrBr) -> CS(=O)C(Br)C(Br)N=[N+]=[N-]	addition of bromine to the C=C bond	-0.985	-0.486
CS(=O)C=CN=[N+]=[N-] + hydrogen chloride (Cl) -> CS(=O)C(Cl)CN=[N+]=[N-]	addition of hydrogen chloride to the C=C bond	-0.408	0.056
CS(=O)C=CN=[N+]=[N-] + water (O) -> CS(=O)C(O)CN=[N+]=[N-]	addition of water to the C=C bond	-0.452	0.047
CS(=O)C=CN=[N+]=[N-] + chlorine (ClCl) -> [N-]=[N+]=NC=CS(=O)CCl + hydrogen chloride (Cl)	chlorination of a saturated carbon	-1.075	-1.051
N#CCC=CN=[N+]=[N-] + hydrogen ([H][H]) -> N#CCCCN=[N+]=[N-]	hydrogenation of the C=C bond	-1.208	-0.826
N#CCC=CN=[N+]=[N-] + methane (C) -> acetonitrile (CC#N) + CC=CN=[N+]=[N-]	exchange of groups with methane	-0.010	-0.070
N#CCC=CN=[N+]=[N-] + hydrogen bromide (Br) -> N#CCC(Br)CN=[N+]=[N-]	addition of hydrogen bromide to the C=C bond	-0.575	-0.102
N#CCC=CN=[N+]=[N-] + acetylene (C#C) -> N#CCC=Cn1ccnn1	addition of acetylene to the azide	-2.769	-2.216
N#CCC=CN=[N+]=[N-] + bromine (BrBr) -> N#CCC(Br)C(Br)N=[N+]=[N-]	addition of bromine to the C=C bond	-1.052	-0.548
N#CCC=CN=[N+]=[N-] + hydrogen chloride (Cl) -> N#CCC(Cl)CN=[N+]=[N-]	addition of hydrogen chloride to the C=C bond	-0.497	-0.026
N#CCC=CN=[N+]=[N-] + hydrogen ([H][H]) -> N#CCC=CN + nitrogen (N#N)	reduction of the azide with hydrogen	-3.463	-3.542
N#CCC=CN=[N+]=[N-] + methane (C) -> hydrogen cyanide (C#N) + CCC=CN=[N+]=[N-]	exchange of groups with methane	0.358	0.335
N#Cc1ccc(C=CN=[N+]=[N-])cc1 + nitric acid (O[N+](=O)[O-]) -> N#Cc1ccc(C=CN=[N+]=[N-])c([N+](=O)[O-])c1 + water (O)	nitration of the aromatic ring with nitric acid	-1.037	-0.972
N#Cc1ccc(C=CN=[N+]=[N-])cc1 + methane (C) -> hydrogen cyanide (C#N) + Cc1ccc(C=CN=[N+]=[N-])cc1	exchange of groups with methane	0.390	0.327
N#Cc1ccc(C=CN=[N+]=[N-])cc1 + hydrogen ([H][H]) -> N#Cc1ccc(CCN=[N+]=[N-])cc1	hydrogenation of the C=C bond	-1.056	-0.679
N#Cc1ccc(C=CN=[N+]=[N-])cc1 + acetylene (C#C) -> N#Cc1ccc(C=Cn2ccnn2)cc1	addition of acetylene to the azide	-2.744	-2.203
N#Cc1ccc(C=CN=[N+]=[N-])cc1 + water (O) -> N#Cc1ccc(C(O)CN=[N+]=[N-])cc1	addition of water to the C=C bond	-0.242	0.243
N#Cc1ccc(C=CN=[N+]=[N-])cc1 + hydrogen ([H][H]) -> N#Cc1ccc(C=CN)cc1 + nitrogen (N#N)	reduction of the azide with hydrogen	-3.462	-3.559
N#Cc1ccc(C=CN=[N+]=[N-])cc1 + water (O) -> N#Cc1ccc(CC(O)N=[N+]=[N-])cc1	addition of water to the C=C bond	-0.420	0.086
N#Cc1ccc(C=CN=[N+]=[N-])cc1 + hydrogen bromide (Br) -> N#Cc1ccc(C(Br)CN=[N+]=[N-])cc1	addition of hydrogen bromide to the C=C bond	-0.473	-0.001
[N-]=[N+]=NC=CB(O)O + hydrogen chloride (Cl) -> [N-]=[N+]=NCC(Cl)B(O)O	addition of hydrogen chloride to the C=C bond	-0.382	0.089
[N-]=[N+]=NC=CB(O)O + hydrogen bromide (Br) -> [N-]=[N+]=NC(Br)CB(O)O	addition of hydrogen bromide to the C=C bond	-0.547	-0.062
[N-]=[N+]=NC=CB(O)O + water (O) -> [N-]=[N+]=NC(O)CB(O)O	addition of water to the C=C bond	-0.401	0.080
[N-]=[N+]=NC=CB(O)O + water (O) -> [N-]=[N+]=NCC(O)B(O)O	addition of water to the C=C bond	-0.035	0.451
[N-]=[N+]=NC=CB(O)O + hydrogen ([H][H]) -> NC=CB(O)O + nitrogen (N#N)	reduction of the azide with hydrogen	-3.556	-3.619
[N-]=[N+]=NC=CB(O)O + 1,3-butadiene (C=CC=C) -> [N-]=[N+]=NC1CC=CCC1B(O)O	Diels-Alder reaction with 1,3-butadiene	-1.404	-0.746
[N-]=[N+]=NC=CB(O)O + hydrogen bromide (Br) -> [N-]=[N+]=NCC(Br)B(O)O	addition of hydrogen bromide to the C=C bond	-0.416	0.054
[N-]=[N+]=NC=CB(O)O + acetylene (C#C) -> OB(O)C=Cn1ccnn1	addition of acetylene to the azide	-2.746	-2.197
[N-]=[N+]=NC=CBr + hydrogen chloride (Cl) -> [N-]=[N+]=NC=CCl + hydrogen bromide (Br)	exchange of bromine for chlorine	0.063	0.062
[N-]=[N+]=NC=CBr + hydrogen bromide (Br) -> [N-]=[N+]=NC(Br)CBr	addition of hydrogen bromide to the C=C bond	-0.718	-0.255
[N-]=[N+]=NC=CBr + hydrogen chloride (Cl) -> [N-]=[N+]=NC(Cl)CBr	addition of hydrogen chloride to the C=C bond	-0.626	-0.164
[N-]=[N+]=NC=CBr + hydrogen ([H][H]) -> NC=CBr + nitrogen (N#N)	reduction of the azide with hydrogen	-3.580	-3.651
[N-]=[N+]=NC=CBr + water (O) -> [N-]=[N+]=NC(O)CBr	addition of water to the C=C bond	-0.648	-0.151
[N-]=[N+]=NC=CBr + acetylene (C#C) -> BrC=Cn1ccnn1	addition of acetylene to the azide	-2.729	-2.171
[N-]=[N+]=NC=CBr + hydrogen chloride (Cl) -> [N-]=[N+]=NCC(Cl)Br	addition of hydrogen chloride to the C=C bond	-0.483	-0.015
[N-]=[N+]=NC=CBr + hydrogen ([H][H]) -> [N-]=[N+]=NCCBr	hydrogenation of the C=C bond	-1.252	-0.876
[N-]=[N+]=NC=CC(F)(F)F + hydrogen ([H][H]) -> [N-]=[N+]=NCCC(F)(F)F	hydrogenation of the C=C bond	-1.244	-0.880
[N-]=[N+]=NC=CC(F)(F)F + 1,3-butadiene (C=CC=C) -> [N-]=[N+]=NC1CC=CCC1C(F)(F)F	Diels-Alder reaction with 1,3-butadiene	-1.725	-1.062
[N-]=[N+]=NC=CC(F)(F)F + hydrogen bromide (Br) -> [N-]=[N+]=NCC(Br)C(F)(F)F	addition of hydrogen bromide to the C=C bond	-0.435	0.051
[N-]=[N+]=NC=CC(F)(F)F + methane (C) -> CC=CN=[N+]=[N-] + fluoroform (FC(F)F)	exchange of groups with methane	0.212	0.129
[N-]=[N+]=NC=CC(F)(F)F + acetylene (C#C) -> FC(F)(F)C=Cn1ccnn1	addition of acetylene to the azide	-2.725	-2.176
[N-]=[N+]=NC=CC(F)(F)F + water (O) -> [N-]=[N+]=NC(O)CC(F)(F)F	addition of water to the C=C bond	-0.565	-0.060
[N-]=[N+]=NC=CC(F)(F)F + methane (C) -> C=CN=[N+]=[N-] + CC(F)(F)F	exchange of groups with methane	-0.033	-0.087
[N-]=[N+]=NC=CC(F)(F)F + hydrogen chloride (Cl) -> [N-]=[N+]=NCC(Cl)C(F)(F)F	addition of hydrogen chloride to the C=C bond	-0.394	0.080
[N-]=[N+]=NC=CC(F)F + methane (C) -> CC=CN=[N+]=[N-] + FCF	exchange of groups with methane	0.241	0.160
[N-]=[N+]=NC=CC(F)F + hydrogen chloride (Cl) -> [N-]=[N+]=NCC(Cl)C(F)F	addition of hydrogen chloride to the C=C bond	-0.464	0.012
[N-]=[N+]=NC=CC(F)F + bromine (BrBr) -> [N-]=[N+]=NC(Br)C(Br)C(F)F	addition of bromine to the C=C bond	-0.959	-0.437
[N-]=[N+]=NC=CC(F)F + water (O) -> [N-]=[N+]=NC(O)CC(F)F	addition of water to the C=C bond	-0.629	-0.117
[N-]=[N+]=NC=CC(F)F + methane (C) -> C=CN=[N+]=[N-] + CC(F)F	exchange of groups with methane	0.028	-0.049
[N-]=[N+]=NC=CC(F)F + hydrogen ([H][H]) -> NC=CC(F)F + nitrogen (N#N)	reduction of the azide with hydrogen	-3.524	-3.602
[N-]=[N+]=NC=CC(F)F + hydrogen ([H][H]) -> [N-]=[N+]=NCCC(F)F	hydrogenation of the C=C bond	-1.247	-0.870
[N-]=[N+]=NC=CC(F)F + water (O) -> [N-]=[N+]=NCC(O)C(F)F	addition of water to the C=C bond	-0.402	0.102
[N-]=[N+]=NC=CC(N)=O + hydrogen bromide (Br) -> [N-]=[N+]=NC(Br)CC(N)=O	addition of hydrogen bromide to the C=C bond	-0.556	-0.061
[N-]=[N+]=NC=CC(N)=O + methane (C) -> C=CN=[N+]=[N-] + acetamide (CC(N)=O)	exchange of groups with methane	0.259	0.157
[N-]=[N+]=NC=CC(N)=O + bromine (BrBr) -> [N-]=[N+]=NC(Br)C(Br)C(N)=O	addition of bromine to the C=C bond	-0.856	-0.322
[N-]=[N+]=NC=CC(N)=O + water (O) -> [N-]=[N+]=NC(O)CC(N)=O	addition of water to the C=C bond	-0.586	-0.036
[N-]=[N+]=NC=CC(N)=O + hydrogen chloride (Cl) -> [N-]=[N+]=NC(Cl)CC(N)=O	addition of hydrogen chloride to the C=C bond	-0.473	0.022
[N-]=[N+]=NC=CC(N)=O + hydrogen bromide (Br) -> [N-]=[N+]=NCC(Br)C(N)=O	addition of hydrogen bromide to the C=C bond	-0.450	0.064
[N-]=[N+]=NC=CC(N)=O + water (O) -> ammonia (N) + [N-]=[N+]=NC=CC(=O)O	hydrolysis of the C(=O)-N bond	0.038	0.087
[N-]=[N+]=NC=CC(N)=O + hydrogen chloride (Cl) -> [N-]=[N+]=NCC(Cl)C(N)=O	addition of hydrogen chloride to the C=C bond	-0.378	0.128
[N-]=[N+]=NC=CC1CO1 + chlorine (ClCl) -> [N-]=[N+]=NC=CC1(Cl)CO1 + hydrogen chloride (Cl)	chlorination of a saturated carbon	-1.313	-1.277
[N-]=[N+]=NC=CC1CO1 + water (O) -> [N-]=[N+]=NC=CC(O)CO	opening of the epoxide with water	-0.946	-0.483
[N-]=[N+]=NC=CC1CO1 + hydrogen chloride (Cl) -> [N-]=[N+]=NCC(Cl)C1CO1	addition of hydrogen chloride to the C=C bond	-0.490	-0.021
[N-]=[N+]=NC=CC1CO1 + hydrogen ([H][H]) -> NC=CC1CO1 + nitrogen (N#N)	reduction of the azide with hydrogen	-3.473	-3.528
[N-]=[N+]=NC=CC1CO1 + acetylene (C#C) -> C(=Cn1ccnn1)C1CO1	addition of acetylene to the azide	-2.766	-2.212
[N-]=[N+]=NC=CC1CO1 + methane (C) -> C=CN=[N+]=[N-] + methyloxirane (CC1CO1)	exchange of groups with methane	0.183	0.106
[N-]=[N+]=NC=CC1CO1 + bromine (BrBr) -> [N-]=[N+]=NC(Br)C(Br)C1CO1	addition of bromine to the C=C bond	-1.026	-0.522
[N-]=[N+]=NC=CC1CO1 + hydrogen ([H][H]) -> [N-]=[N+]=NCCC1CO1	hydrogenation of the C=C bond	-1.142	-0.766
[N-]=[N+]=NC=CCc1ccccc1 + water (O) -> [N-]=[N+]=NCC(O)Cc1ccccc1	addition of water to the C=C bond	-0.405	0.099
[N-]=[N+]=NC=CCc1ccccc1 + nitric acid (O[N+](=O)[O-]) -> [N-]=[N+]=NC=CCc1ccccc1[N+](=O)[O-] + water (O)	nitration of the aromatic ring with nitric acid	-1.254	-1.172
[N-]=[N+]=NC=CCc1ccccc1 + water (O) -> [N-]=[N+]=NC(O)CCc1ccccc1	addition of water to the C=C bond	-0.542	-0.044
[N-]=[N+]=NC=CCc1ccccc1 + nitric acid (O[N+](=O)[O-]) -> [N-]=[N+]=NC=CCc1cccc([N+](=O)[O-])c1 + water (O)	nitration of the aromatic ring with nitric acid	-1.336	-1.262
[N-]=[N+]=NC=CCc1ccccc1 + methane (C) -> CC=CN=[N+]=[N-] + toluene (Cc1ccccc1)	exchange of groups with methane	0.102	-0.043
[N-]=[N+]=NC=CCc1ccccc1 + hydrogen chloride (Cl) -> [N-]=[N+]=NCC(Cl)Cc1ccccc1	addition of hydrogen chloride to the C=C bond	-0.577	-0.098
[N-]=[N+]=NC=CCc1ccccc1 + hydrogen bromide (Br) -> [N-]=[N+]=NC(Br)CCc1ccccc1	addition of hydrogen bromide to the C=C bond	-0.691	-0.205
[N-]=[N+]=NC=CCc1ccccc1 + 1,3-butadiene (C=CC=C) -> [N-]=[N+]=NC1CC=CCC1Cc1ccccc1	Diels-Alder reaction with 1,3-butadiene	-1.727	-1.068